## Computed deprotonation enthalpy by substituent (gas phase, 298.15 K, ±0.5 kcal/mol)

| substituent | molecule | product | deprotonation enthalpy (kcal/mol) |
| --- | --- | --- | --- |
| formyl | CS(=O)(=O)N1CCC(C=O)C1 | CS(=O)(=O)N1CC[C-](C=O)C1 | 348.8 |
| cyano | CS(=O)(=O)N1CCC(C#N)C1 | CS(=O)(=O)N1CC[C-](C#N)C1 | 357.3 |
| carboxy | CS(=O)(=O)N1CCC(C(=O)O)C1 | CS(=O)(=O)N1CC[C-](C(=O)O)C1 | 353.4 |
| nitro | CS(=O)(=O)N1CCC([N+](=O)[O-])C1 | CS(=O)(=O)N1CC[C-]([N+](=O)[O-])C1 | 342.4 |
| acetyl | CC(=O)C1CCN(S(C)(=O)=O)C1 | CC(=O)[C-]1CCN(S(C)(=O)=O)C1 | 351.8 |
| methoxycarbonyl | COC(=O)C1CCN(S(C)(=O)=O)C1 | COC(=O)[C-]1CCN(S(C)(=O)=O)C1 | 354.8 |
| carbamoyl | CS(=O)(=O)N1CCC(C(N)=O)C1 | CS(=O)(=O)N1CC[C-](C(N)=O)C1 | 359.3 |
| methylsulfonyl | CS(=O)(=O)C1CCN(S(C)(=O)=O)C1 | CS(=O)(=O)[C-]1CCN(S(C)(=O)=O)C1 | 354.1 |